Reaction enthalpies from bond strengths, computed (gas phase, 298.15 K, bond dissociation enthalpies in kcal/mol, machine-learned potential, ±0.5 kcal/mol)

C=Cc1cc(C(F)(F)F)[nH]n1 + [H][H] → FC(F)F + C=Cc1cc[nH]n1: ΔH -7.5 kcal/mol
  broken: C-C in C=Cc1cc(C(F)(F)F)[nH]n1 114.4, H-H in [H][H] 104.1
  formed: C-H in FC(F)F 106.6, C-H in C=Cc1cc[nH]n1 119.4